Tautomeric equilibria (computed, gas phase, 298.15 K, machine-learned potential, ±0.5 kcal/mol):

tautomer A          tautomer B          ΔH (A to B) (kcal/mol)  ΔG (A to B) (kcal/mol)
CC(=O)NCOC(=O)NCCO  CC(O)=NCOC(=O)NCCO  13.2                    14.4
CC(=O)NCOC(=O)NCCO  C=C(O)NCOC(=O)NCCO  25.5                    26.6
CC(=O)NCOC(=O)NCCO  CC(=O)NCOC(O)=NCCO  20.7                    19.8
CC(=O)NCOC(=O)NCCO  CC(O)=NCOC(O)=NCCO  34.2                    34.4